Computed enthalpies of isomers (gas phase, 298.15 K):

**C6H10ClNO2 (±0.2 kcal/mol)**

isomer,enthalpy above the lowest of these (kcal/mol)
CN(C)[C@H]1C[C@H](Cl)OC1=O,0.0
CN(C)[C@H]1C[C@@H](Cl)OC1=O,1.9

**C9H10N2O7S (±0.3 kcal/mol)**

isomer,enthalpy above the lowest of these (kcal/mol)
NS(=O)(=O)c1cc(CO)c(O)c(C(=O)O)c1/C=N/O,0.0
NS(=O)(=O)c1cc(CO)c(O)c(C(=O)O)c1/C=N\O,0.6

**C14H27N5O2 (±0.3 kcal/mol)**

isomer,enthalpy above the lowest of these (kcal/mol)
CCn1nnnc1[C@H](N)[C@H]1CC[C@@H](O)CCC[C@@H]1CCO,0.7
CCn1nnnc1[C@H](N)[C@H]1CC[C@@H](O)CCC[C@H]1CCO,0.6
CCn1nnnc1[C@H](N)[C@@H]1CC[C@H](O)CCC[C@H]1CCO,0.0
CCn1nnnc1[C@H](N)[C@H]1CC[C@H](O)CCC[C@@H]1CCO,0.5

**C12H20S (±0.2 kcal/mol)**

isomer,enthalpy above the lowest of these (kcal/mol)
C=C[C@H](S/C=C/C1CCC1)C(C)C,0.1
C=C[C@H](S/C=C\C1CCC1)C(C)C,0.0

**C12H16O3 (±0.2 kcal/mol)**

isomer,enthalpy above the lowest of these (kcal/mol)
COC/C=C(/O)Cc1ccc(OC)cc1,4.3
COC/C=C(\O)Cc1ccc(OC)cc1,0.0

**C10H10N2O3 (±0.7 kcal/mol)**

isomer,enthalpy above the lowest of these (kcal/mol)
NC(=O)[C@H](C=O)NC(=O)c1ccccc1,0.0
COCN(C(=O)O)c1ccc(C#N)cc1,20.0
C=C[C@H](NC(=O)c1ccccc1)[N+](=O)[O-],83.3

**C5H7BN4O2 (±0.5 kcal/mol)**

isomer,enthalpy above the lowest of these (kcal/mol)
C[C@H](B(O)O)n1ncc(C#N)n1,10.0
N#Cc1nn(CN)cc1B(O)O,0.0
COB(O)c1c(C#N)n[nH]c1N,4.0

**C14H18N4OS2 (±0.3 kcal/mol)**

isomer,enthalpy above the lowest of these (kcal/mol)
ON[C@@H]1C[C@H](C#Cc2ccnc(CN[C@H]3CCSS3)n2)C1,0.0
ON[C@@H]1C[C@@H](C#Cc2ccnc(CN[C@H]3CCSS3)n2)C1,0.1